Calculated conformers of O=C(C[N+](=O)[O-])Nc1cccc(C2CC2)c1 (gas phase, atoms numbered as in the SMILES, hydrogens last, ±0.4 kJ/mol):

{"conformer": "1", "shape": "O1-C2-C3-N4 147°; C2-C3-N4-O5 -116°; O1-C2-N7-C8 -2°; C2-N7-C8-C9 1°; C11-C12-C13-C14 35°; hydrogen bond N7-H···O6 2.00 Å", "relative_energy_kj_per_mol": 0.00}
{"conformer": "2", "shape": "O1-C2-C3-N4 -146°; C2-C3-N4-O5 115°; O1-C2-N7-C8 2°; C2-N7-C8-C9 -1°; C11-C12-C13-C14 -143°; hydrogen bond N7-H···O6 2.00 Å", "relative_energy_kj_per_mol": 0.36}
{"conformer": "3", "shape": "O1-C2-C3-N4 -146°; C2-C3-N4-O5 116°; O1-C2-N7-C8 2°; C2-N7-C8-C9 -1°; C11-C12-C13-C14 132°; hydrogen bond N7-H···O6 2.00 Å", "relative_energy_kj_per_mol": 4.10}
{"conformer": "4", "shape": "O1-C2-C3-N4 146°; C2-C3-N4-O5 66°; O1-C2-N7-C8 -2°; C2-N7-C8-C9 -179°; C11-C12-C13-C14 52°; hydrogen bond N7-H···O5 2.01 Å", "relative_energy_kj_per_mol": 4.45}
{"conformer": "5", "shape": "O1-C2-C3-N4 -147°; C2-C3-N4-O5 -65°; O1-C2-N7-C8 1°; C2-N7-C8-C9 -178°; C11-C12-C13-C14 126°; hydrogen bond N7-H···O5 2.00 Å", "relative_energy_kj_per_mol": 4.48}